Isomers (computed, gas phase, 298.15 K, machine-learned potential, ±1.3 kJ/mol):

C15H17FN2O2S

| isomer | ΔH relative to the lowest isomer listed (kJ/mol) |
| --- | --- |
| O=S(=O)(c1cnc2cccnc2c1)[C@H]1CCC[C@@H](F)CC1 | 1 |
| O=S(=O)(c1cnc2cccnc2c1)[C@H]1CCC[C@H](F)CC1 | 0 |

C21H26S

| isomer | ΔH relative to the lowest isomer listed (kJ/mol) |
| --- | --- |
| S[C@H]1CCC[C@@H]1C#Cc1ccc2c(c1)[C@@H]1CCCC[C@H]1CC2 | 4 |
| S[C@H]1CCC[C@H]1C#Cc1ccc2c(c1)[C@@H]1CCCC[C@@H]1CC2 | 3 |
| S[C@H]1CCC[C@H]1C#Cc1ccc2c(c1)[C@@H]1CCCC[C@H]1CC2 | 2 |
| S[C@H]1CCC[C@@H]1C#Cc1ccc2c(c1)[C@H]1CCCC[C@@H]1CC2 | 0 |